Isomers, computed (isolated molecules, 298.15 K, ±1.6 kJ/mol):

C6H4N4

isomer: relative enthalpy (kJ/mol)
c1ncc2ncncc2n1: 0.0
c1ncc2cnncc2n1: 92.7
c1cnc2cnncc2n1: 104.0

C10H13BO3

OB(O)[C@@H]1CCC=C[C@H]1c1ccco1: 0.0
OB(O)[C@@H]1CCC=C[C@@H]1c1ccco1: 0.1

C5H2N2O3

N#Cc1cc(C(=O)O)on1: 0.0
C#COC(=O)c1ncno1: 222.8
C#Cc1cc([N+](=O)[O-])no1: 462.4

C18H23BrClNOS

C=Cc1ccc(Cl)c(N(C)C)c1[C@@H](C)[C@@]1(CC=O)CC[C@@H](Br)S1: 0.0
C=Cc1ccc(Cl)c(N(C)C)c1[C@@H](C)[C@]1(CC=O)CC[C@@H](Br)S1: 7.3
C=Cc1ccc(Cl)c(N(C)C)c1[C@@H](C)[C@@]1(CC=O)CC[C@H](Br)S1: 9.9
C=Cc1ccc(Cl)c(N(C)C)c1[C@@H](C)[C@]1(CC=O)CC[C@H](Br)S1: 11.1